**Computed conformers (gas phase, atoms numbered as in the SMILES, hydrogens last, from a machine-learned potential, ±0.4 kJ/mol)**

**CC(=O)NCOC(=O)[C@H]1CCCO[C@@H](NO)[C@@]1(F)C(N)=O**

conformer: shape, relative energy (kJ/mol)
1: C1-C2-N4-C5 164°; C2-N4-C5-O6 -78°; N4-C5-O6-C7 -68°; C5-O6-C7-O8 -8°; O6-C7-C9-C10 98°; hydrogen bond N15-H···O8 2.01 Å, 0.0
2: C1-C2-N4-C5 172°; C2-N4-C5-O6 -76°; N4-C5-O6-C7 161°; C5-O6-C7-O8 6°; O6-C7-C9-C10 62°; hydrogen bond O16-H···O8 1.95 Å, 18.1
3: C1-C2-N4-C5 -14°; C2-N4-C5-O6 -75°; N4-C5-O6-C7 173°; C5-O6-C7-O8 0°; O6-C7-C9-C10 66°; hydrogen bond N15-H···O8 2.12 Å, 18.1
4: C1-C2-N4-C5 -15°; C2-N4-C5-O6 -74°; N4-C5-O6-C7 178°; C5-O6-C7-O8 3°; O6-C7-C9-C10 84°, 21.9
5: C1-C2-N4-C5 -173°; C2-N4-C5-O6 90°; N4-C5-O6-C7 72°; C5-O6-C7-O8 -9°; O6-C7-C9-C10 -178°; hydrogen bond N15-H···O21 2.12 Å, 23.4

**CC(=O)[C@H]1C[N@]1OC(F)(F)F**

1: C1-C2-C4-C5 -53°; C5-N6-O7-C8 -179°; N6-O7-C8-F9 59°, 0.0
2: C1-C2-C4-C5 178°; C5-N6-O7-C8 -174°; N6-O7-C8-F9 -61°, 0.3
3: C1-C2-C4-C5 173°; C5-N6-O7-C8 -175°; N6-O7-C8-F9 178°, 0.3

17
CC(=O)[C@H]1C[N@]1OC(F)(F)F conformer 1, 0.0 kJ/mol
C 1.5603 -0.1776 1.6878
C 1.0260 1.0735 1.0516
O 1.1503 2.1721 1.5445
C 0.2998 0.9432 -0.2508
C 0.8876 0.2395 -1.4238
N -0.1420 -0.4169 -0.6345
O -1.3787 -0.3045 -1.3757
C -2.3610 -0.8965 -0.6483
F -2.5020 -0.3362 0.5514
F -3.4803 -0.7365 -1.3296
F -2.1522 -2.1917 -0.4616
H 2.1744 -0.7441 0.9881
H 0.7253 -0.8215 1.9625
H 2.1393 0.0870 2.5660
H -0.3902 1.7435 -0.4727
H 1.8575 -0.2299 -1.3583
H 0.5859 0.5966 -2.3965

17
CC(=O)[C@H]1C[N@]1OC(F)(F)F conformer 2, 0.3 kJ/mol
C 1.9333 0.8146 -1.3740
C 1.6915 0.0646 -0.0973
O 2.4385 0.1039 0.8530
C 0.4215 -0.7346 -0.0322
C 0.1279 -1.5438 1.1662
N -0.5048 -0.2352 1.0328
O -1.8624 -0.4894 0.5868
C -2.4496 0.7010 0.3093
F -2.5224 1.5024 1.3593
F -1.8058 1.3630 -0.6561
F -3.6723 0.4289 -0.1102
H 1.0907 1.4803 -1.5659
H 1.9879 0.1143 -2.2083
H 2.8543 1.3833 -1.3050
H -0.0733 -0.9861 -0.9578
H -0.5262 -2.3936 1.0511
H 0.8714 -1.5737 1.9483

17
CC(=O)[C@H]1C[N@]1OC(F)(F)F conformer 3, 0.3 kJ/mol
C 0.0625 0.0349 -2.5440
C -0.5269 -0.7550 -1.4126
O -0.7547 -1.9412 -1.4745
C -0.8053 0.0042 -0.1480
C -1.5280 -0.6612 0.9554
N -0.0758 -0.5599 1.0308
O 0.2056 0.5397 1.9352
C 1.5470 0.7407 1.9514
F 1.7645 1.7671 2.7543
F 2.0226 1.0392 0.7400
F 2.2229 -0.3056 2.3974
H -0.6112 0.8477 -2.8181
H 0.9996 0.4881 -2.2182
H 0.2349 -0.6103 -3.3988
H -0.8085 1.0828 -0.1856
H -2.0795 -0.0391 1.6428
H -1.8698 -1.6720 0.7926